# Acidities (computed, isolated molecules, 298.15 K, from a machine-learned potential, ±2 kJ/mol)

## CS(=O)(=O)c1nccc(C(F)(F)F)n1

ion formed: atom; deprotonation enthalpy (kJ/mol)
- [CH2-]S(=O)(=O)c1nccc(C(F)(F)F)n1: C; 1498.9

## CS(=O)(=O)c1nccc(Cl)n1

- [CH2-]S(=O)(=O)c1nccc(Cl)n1: C; 1507.1

## CS(=O)(=O)c1nccc(N)n1

- CS(=O)(=O)c1nccc([NH-])n1: N; 1416.1
- [CH2-]S(=O)(=O)c1nccc(N)n1: C; 1532.2

## CS(=O)(=O)c1nccc(S)n1

- CS(=O)(=O)c1nccc([S-])n1: S; 1331.5
- [CH2-]S(=O)(=O)c1nccc(S)n1: C; 1507.7

## CSc1ccnc(C(C)=O)n1

- [CH2-]C(=O)c1nccc(SC)n1: C; 1511.0

## CSc1ccnc(CO)n1

- CSc1ccnc(C[O-])n1: O; 1563.6

## CSc1ccnc(N)n1

- CSc1ccnc([NH-])n1: N; 1496.8